Bond lengths and angles, computed (gas phase, atoms numbered as in the SMILES, hydrogens last)

**C#CC/C([SiH3])=N\O**

| bond | length (Å) |
| --- | --- |
| C1#C2 | 1.205 |
| C2-C3 | 1.460 |
| C3-C4 | 1.513 |
| C4-Si5 | 1.879 |
| C4=N6 | 1.283 |
| N6-O7 | 1.406 |
| C1-H8 | 1.062 |
| C3-H9 | 1.091 |
| C3-H10 | 1.092 |
| Si5-H11 | 1.470 |
| Si5-H12 | 1.474 |
| Si5-H13 | 1.473 |
| O7-H14 | 0.960 |

| angle | value (degrees) |
| --- | --- |
| C1-C2-C3 | 178.2 |
| C2-C3-C4 | 112.8 |
| C3-C4-Si5 | 124.5 |
| C3-C4-N6 | 121.3 |
| Si5-C4-N6 | 114.2 |
| C4-N6-O7 | 111.4 |

**O=[N+]([O-])c1c[nH]c(F)n1**

| bond | length (Å) |
| --- | --- |
| O1=N2 | 1.216 |
| N2-O3 | 1.227 |
| N2-C4 | 1.440 |
| C4:C5 | 1.362 |
| C5:N6 | 1.376 |
| N6:C7 | 1.355 |
| C7-F8 | 1.309 |
| C7:N9 | 1.290 |
| N9:C4 | 1.369 |
| C5-H10 | 1.072 |
| N6-H11 | 1.004 |

| angle | value (degrees) |
| --- | --- |
| O1-N2-O3 | 126.0 |
| O1-N2-C4 | 118.3 |
| O3-N2-C4 | 115.8 |
| N2-C4-C5 | 124.9 |
| N2-C4-N9 | 122.0 |
| C5-C4-N9 | 113.1 |
| C4-C5-N6 | 103.7 |
| C5-N6-C7 | 106.1 |
| N6-C7-F8 | 119.6 |
| N6-C7-N9 | 114.6 |
| F8-C7-N9 | 125.8 |
| C7-N9-C4 | 102.5 |

**CC(=O)/C=C/[C@@H](C=O)[C@H]1CO1**

| bond | length (Å) |
| --- | --- |
| C1-C2 | 1.507 |
| C2=O3 | 1.216 |
| C2-C4 | 1.481 |
| C4=C5 | 1.336 |
| C5-C6 | 1.494 |
| C6-C7 | 1.518 |
| C7=O8 | 1.206 |
| C6-C9 | 1.516 |
| C9-C10 | 1.458 |
| C10-O11 | 1.433 |
| O11-C9 | 1.426 |
| C1-H12 | 1.085 |
| C1-H13 | 1.089 |
| C1-H14 | 1.090 |
| C4-H15 | 1.084 |
| C5-H16 | 1.083 |
| C6-H17 | 1.094 |
| C7-H18 | 1.102 |
| C9-H19 | 1.086 |
| C10-H20 | 1.083 |
| C10-H21 | 1.081 |

| angle | value (degrees) |
| --- | --- |
| C1-C2-O3 | 121.5 |
| C1-C2-C4 | 119.2 |
| O3-C2-C4 | 119.3 |
| C2-C4-C5 | 124.4 |
| C4-C5-C6 | 123.3 |
| C5-C6-C7 | 112.1 |
| C5-C6-C9 | 111.3 |
| C7-C6-C9 | 107.8 |
| C6-C7-O8 | 123.9 |
| C6-C9-C10 | 121.1 |
| C6-C9-O11 | 115.4 |
| C10-C9-O11 | 59.6 |
| C9-C10-O11 | 59.1 |
| C10-O11-C9 | 61.3 |

**O=C(O)C/C=C(/O)C[N+](=O)[O-]**

| bond | length (Å) |
| --- | --- |
| O1=C2 | 1.203 |
| C2-O3 | 1.345 |
| C2-C4 | 1.512 |
| C4-C5 | 1.498 |
| C5=C6 | 1.335 |
| C6-O7 | 1.359 |
| C6-C8 | 1.499 |
| C8-N9 | 1.501 |
| N9=O10 | 1.229 |
| N9-O11 | 1.214 |
| O3-H12 | 0.966 |
| C4-H13 | 1.093 |
| C4-H14 | 1.086 |
| C5-H15 | 1.081 |
| O7-H16 | 0.966 |
| C8-H17 | 1.080 |
| C8-H18 | 1.088 |

| angle | value (degrees) |
| --- | --- |
| O1-C2-O3 | 122.9 |
| O1-C2-C4 | 125.4 |
| O3-C2-C4 | 111.7 |
| C2-C4-C5 | 113.7 |
| C4-C5-C6 | 125.5 |
| C5-C6-O7 | 120.0 |
| C5-C6-C8 | 123.5 |
| O7-C6-C8 | 116.3 |
| C6-C8-N9 | 110.7 |
| C8-N9-O10 | 116.7 |
| C8-N9-O11 | 118.3 |
| O10-N9-O11 | 125.0 |

**O=C(O)C/C=C(\O)C[N+](=O)[O-]**

| bond | length (Å) |
| --- | --- |
| O1=C2 | 1.211 |
| C2-O3 | 1.335 |
| C2-C4 | 1.504 |
| C4-C5 | 1.508 |
| C5=C6 | 1.338 |
| C6-O7 | 1.351 |
| C6-C8 | 1.486 |
| C8-N9 | 1.506 |
| N9=O10 | 1.218 |
| N9-O11 | 1.220 |
| O3-H12 | 0.967 |
| C4-H13 | 1.092 |
| C4-H14 | 1.085 |
| C5-H15 | 1.079 |
| O7-H16 | 0.974 |
| C8-H17 | 1.086 |
| C8-H18 | 1.086 |

| angle | value (degrees) |
| --- | --- |
| O1-C2-O3 | 122.5 |
| O1-C2-C4 | 123.6 |
| O3-C2-C4 | 113.8 |
| C2-C4-C5 | 110.8 |
| C4-C5-C6 | 123.4 |
| C5-C6-O7 | 125.9 |
| C5-C6-C8 | 122.5 |
| O7-C6-C8 | 111.5 |
| C6-C8-N9 | 111.2 |
| C8-N9-O10 | 117.5 |
| C8-N9-O11 | 116.7 |
| O10-N9-O11 | 125.8 |

**O=C(Nc1ccncc1)[C@@H]1C[C@@H](Oc2ccno2)O1**

| bond | length (Å) |
| --- | --- |
| O1=C2 | 1.214 |
| C2-N3 | 1.360 |
| N3-C4 | 1.399 |
| C4:C5 | 1.395 |
| C5:C6 | 1.385 |
| C6:N7 | 1.336 |
| N7:C8 | 1.334 |
| C8:C9 | 1.391 |
| C2-C10 | 1.513 |
| C10-C11 | 1.537 |
| C11-C12 | 1.521 |
| C12-O13 | 1.406 |
| O13-C14 | 1.336 |
| C14:C15 | 1.358 |
| C15:C16 | 1.419 |
| C16:N17 | 1.306 |
| N17:O18 | 1.406 |
| C12-O19 | 1.429 |
| C9:C4 | 1.392 |
| O19-C10 | 1.453 |
| O18:C14 | 1.329 |
| N3-H20 | 1.009 |
| C5-H21 | 1.082 |
| C6-H22 | 1.082 |
| C8-H23 | 1.082 |
| C9-H24 | 1.076 |
| C10-H25 | 1.088 |
| C11-H26 | 1.085 |
| C11-H27 | 1.084 |
| C12-H28 | 1.090 |
| C15-H29 | 1.073 |
| C16-H30 | 1.077 |

| angle | value (degrees) |
| --- | --- |
| O1-C2-N3 | 126.5 |
| O1-C2-C10 | 119.6 |
| N3-C2-C10 | 113.9 |
| C2-N3-C4 | 128.0 |
| N3-C4-C5 | 117.9 |
| N3-C4-C9 | 123.8 |
| C5-C4-C9 | 118.3 |
| C4-C5-C6 | 118.9 |
| C5-C6-N7 | 124.0 |
| C6-N7-C8 | 116.2 |
| N7-C8-C9 | 125.0 |
| C8-C9-C4 | 117.7 |
| C2-C10-C11 | 115.3 |
| C2-C10-O19 | 114.2 |